Molecules in contact, computed (gas phase, best geometry found, against the relaxed molecules far apart, machine-learned potential, ±0.1 kcal/mol)

pair: interaction energy (kcal/mol); closest contact
CC(=O)NCF with c1cc[nH]c1 (pyrrole): -8.6; F···H 2.44 Å
C=C (ethylene) with O=S=O (sulfur dioxide): -2.5; H···O 3.11 Å
N/C=C/C=C=O with C#C (acetylene): -3.1; H···H 2.49 Å

22
CC(=O)NCF and c1cc[nH]c1, interaction energy -8.6 kcal/mol
C -2.0532 1.5294 -0.4780
C -1.0045 1.8648 0.5502
O -1.2111 2.6311 1.4679
N 0.2117 1.2505 0.3671
C 1.2453 1.3979 1.3109
F 1.1702 0.4224 2.3172
H -2.8300 0.9397 0.0053
H -1.6561 0.9680 -1.3195
H -2.5035 2.4559 -0.8239
H 0.3013 0.5407 -0.3439
H 2.2124 1.2682 0.8347
H 1.1500 2.3601 1.8017
C 1.0649 -1.5466 -1.5972
C -0.3265 -1.7962 -1.4343
C -0.5484 -2.0036 -0.0931
N 0.6520 -1.9054 0.5510
C 1.6389 -1.6141 -0.3483
H 1.5864 -1.3660 -2.5206
H -1.0707 -1.8373 -2.2101
H -1.4539 -2.2089 0.4487
H 0.7656 -1.8577 1.5468
H 2.6595 -1.4929 -0.0327

9
C=C and O=S=O, interaction energy -2.5 kcal/mol
C 0.5015 -1.1436 -0.2877
C -0.5207 -0.7226 -1.0305
H 1.4457 -0.6174 -0.2760
H 0.4253 -2.0284 0.3283
H -1.4626 -1.2523 -1.0453
H -0.4425 0.1618 -1.6469
O 0.9853 1.4506 2.0043
S -0.3508 1.6275 1.5226
O -0.5811 2.5244 0.4312

15
N/C=C/C=C=O and C#C, interaction energy -3.1 kcal/mol
N 0.3233 1.1028 1.7368
C -0.5940 1.1903 0.6796
C -0.4236 0.6422 -0.5307
C -1.4568 0.6626 -1.5601
C -1.3032 0.1042 -2.7443
O -1.1682 -0.3872 -3.7909
H 0.3478 1.9283 2.3133
H 1.2557 0.8573 1.4393
H -1.5245 1.6808 0.9354
H 0.5084 0.1422 -0.7640
H -2.4102 1.1420 -1.3900
C 1.1667 -1.9890 1.2138
C 2.0517 -2.5540 0.6250
H 0.3990 -1.4614 1.7292
H 2.8278 -3.0611 0.1076